Bonds broken and formed (computed, isolated molecules, 298.15 K, bond dissociation enthalpies in kJ/mol, ±2 kJ/mol)

O=CCC=Cc1cccc(CO)c1 + hydrogen bromide (Br) → O=CCC=Cc1cccc(Br)c1 + methanol (CO): ΔH 35 kJ/mol
  broken: C-C in O=CCC=Cc1cccc(CO)c1 415, Br-H in hydrogen bromide (Br) 365
  formed: C-Br in O=CCC=Cc1cccc(Br)c1 343, C-H in methanol (CO) 402

C=CCNC(=O)NCCl + water (O) → ONCCl + C=CCNC=O: ΔH 228 kJ/mol
  broken: N-C in C=CCNC(=O)NCCl 395, O-H in water (O) 496
  formed: N-O in ONCCl 269, C-H in C=CCNC=O 394